**Calculated geometry (isolated molecules, Å, at the energy minimum)**

CS(=O)(=O)[C@@]12CCC[C@H]1CC2, C8H14O2S

25
C8H14O2S
C -0.0755 0.6718 -1.2809
H -0.8385 -0.4258 -3.0218
H 0.8626 -1.9107 -2.3172
H 0.0286 2.9186 -1.3656
C 0.7660 1.6586 0.3780
C 1.0698 -1.1206 -0.2805
H 0.6164 2.0399 1.3849
H -1.7738 -0.6702 -1.5380
O -1.8925 0.8604 1.3957
O -1.5381 -1.5322 0.8705
S -0.9958 -0.2489 1.2230
H 1.1318 -1.8680 0.5076
H 0.5988 -1.2627 2.6555
H -0.8870 -0.7160 3.4766
H 2.0832 -0.8787 -0.6009
C -0.2637 2.0999 -0.7141
C 0.3476 0.1740 0.0947
H 0.3611 0.4764 3.0298
C 0.2046 -1.6399 -1.4928
H -1.2392 2.2817 -0.2788
H 0.8892 0.7418 -1.8003
C -0.1207 -0.4552 2.7500
C -0.7769 -0.4992 -1.9381
H -0.3519 -2.5248 -1.2002
H 1.7943 1.8300 0.0628

Rotational constants (GHz): 1.407, 1.070, 0.864

CCOc1snc(OC)c1OCB(O)OC(=O)OC, C9H14BNO7S

33
C9H14BNO7S
H 0.3585 4.0768 -1.8635
H -3.1882 -0.2963 3.5865
H 2.5302 -0.7760 1.1387
C -0.6789 -5.7187 -1.7223
O 0.7255 0.2353 0.9020
H 3.3723 3.9153 -1.3531
O 0.4255 -5.0683 -1.0836
H -0.6962 -1.2891 0.7812
H 2.5880 4.9986 -2.5099
C 0.1913 -3.8008 -0.7667
C -0.1162 1.3029 0.8760
H -2.9100 1.4642 3.7071
O 1.2892 -3.3096 -0.1822
O -1.7601 0.3938 2.3510
H -3.7935 0.8075 2.3186
C -1.3364 1.4190 1.6024
H -0.3324 -6.7214 -1.9419
H 1.1998 4.7425 -0.4482
O -0.8328 -3.2071 -0.9764
C -2.9954 0.6152 3.0324
O 2.5565 -1.6890 0.8311
H -0.0988 -0.7118 -0.7638
O 1.1863 2.6842 -0.5865
H -1.5365 -5.7445 -1.0558
B 1.3651 -2.0085 0.3006
C 1.2340 3.9679 -1.2186
S -1.1661 3.5737 0.5027
C 0.1991 -0.9477 0.2604
H -0.9478 -5.1950 -2.6352
C 2.5136 4.0346 -2.0096
H 2.5367 3.2487 -2.7612
N -2.0016 2.5417 1.4995
C 0.1195 2.4617 0.1884

Rotational constants (GHz): 0.456, 0.168, 0.138

c1ccc(-c2cccc(OCC3CC3)c2)cc1, C16H16O

33
C16H16O
O 2.0614 0.9522 -0.9408
C 2.5121 0.3708 0.2748
C -0.2100 0.3041 -0.3668
H -4.0054 1.2564 0.0629
C -2.2756 -1.5676 0.7537
H 4.2761 1.6441 0.4132
H -5.6422 0.1431 1.5323
C 0.7244 0.9291 -1.1855
H 5.6035 0.0449 1.7916
C -4.4111 -1.5823 1.8700
C 3.9817 0.6045 0.3830
H 4.2704 -1.1854 1.6645
C -1.0376 1.6360 -2.6583
H 2.3034 -0.7049 0.2762
H 4.4812 -1.1710 -0.8369
H -2.9648 -3.1630 2.0071
H 1.0537 2.0675 -2.9639
C -3.7829 0.2823 0.4771
C -4.7022 -0.3425 1.3113
C -1.9824 1.0204 -1.8396
C -2.5558 -0.3206 0.1888
H -1.3406 -2.0582 0.5184
H 1.9807 0.8254 1.1161
C 4.7903 -0.3561 1.2074
H 5.8274 0.0492 -0.7177
C -1.5725 0.3479 -0.6919
C -3.1945 -2.1938 1.5869
C 0.3086 1.5945 -2.3409
C 4.9211 -0.3501 -0.2904
H -5.1251 -2.0668 2.5205
H 0.0927 -0.2002 0.5381
H -3.0295 1.0410 -2.1067
H -1.3568 2.1493 -3.5544

Rotational constants (GHz): 0.825, 0.225, 0.183

CC(=O)N1[C@@H](F)S[C@@](N)(C(F)F)Cc2c[nH]nc2[C@@H]1C, C11H15F3N4OS

35
C11H15F3N4OS
C -1.5419 0.5440 0.5385
H 3.1016 -0.0633 -3.1797
H -1.2023 -0.4993 -2.3254
F 1.9176 -2.2356 -0.1389
N -2.8824 -1.2225 0.0394
H 0.8152 3.2999 2.1979
C 1.0401 -1.1714 0.0220
C -0.4218 1.5374 0.5371
C 0.7135 1.2428 1.5406
N 0.4856 -0.7586 -1.2147
H -2.9040 1.2305 2.1775
H -0.5423 -2.8266 -2.6108
C -2.6327 0.5550 1.3848
S 2.0132 0.0581 0.9477
C -1.1327 -2.5536 -1.7386
H -4.2621 -0.7958 1.4629
H -0.8344 2.5059 0.8292
H -0.0020 1.6554 -0.4578
C -0.9333 -1.0751 -1.4420
C 1.2137 -0.2965 -2.3072
C -1.7585 -0.5907 -0.2862
H 0.2233 -1.5288 0.6441
H 0.8800 0.6553 3.4743
H 3.1764 -0.9045 -1.6099
H -0.4801 0.1229 2.7367
F 2.5263 2.3611 2.5812
N -3.3958 -0.5047 1.0506
C 1.4701 2.5539 1.7495
H -2.1820 -2.7602 -1.9338
H -0.8192 -3.1663 -0.8933
H 2.9038 0.8329 -1.6632
N 0.1465 0.9124 2.8261
O 0.6440 -0.0448 -3.3516
F 1.9559 3.0379 0.5851
C 2.7006 -0.1071 -2.1722

Rotational constants (GHz): 0.402, 0.311, 0.222